Isomers (computed, gas phase, 298.15 K)

**C14H19NO3S (±3 kJ/mol)**

isomer: enthalpy above the lowest of these (kJ/mol)
COC(=O)CCc1ncccc1OC[C@H]1CCSC1: 0
O=S(=O)(c1ccccn1)[C@H]1CC[C@@H]2CCCO[C@H]2C1: 23
C[C@@]1(S)CC[C@@H](OCc2ccccc2[N+](=O)[O-])CC1: 247

**C4H5NOS (±1.4 kJ/mol)**

ONc1ccsc1: 0
ONc1cccs1: 10

**C6H13FNP (±0.8 kJ/mol)**

C[P@](CF)[C@H]1CCCN1: 0
C[P@](CF)[C@@H]1CCCN1: 0

**C7H9NO3S (±2 kJ/mol)**

COC(=O)COC(=S)CCC#N: 0
COc1ccccc1S(N)(=O)=O: 2
CS[C@H](C=O)[C@H]1[C@H](C=O)N1C=O: 127